Computed conformers (isolated molecules, atoms numbered as in the SMILES, hydrogens last, ±0.4 kJ/mol):

**CC(=O)OCCc1ccc([N+](=O)[O-])cc1**

| conformer | shape | ΔE (kJ/mol) |
| --- | --- | --- |
| 1 | C1-C2-O4-C5 -179°; C2-O4-C5-C6 81°; O4-C5-C6-C7 180°; C5-C6-C7-C8 85°; C9-C10-N11-O12 -180° | 0.00 |
| 2 | C1-C2-O4-C5 -178°; C2-O4-C5-C6 76°; O4-C5-C6-C7 53°; C5-C6-C7-C8 77°; C9-C10-N11-O12 178° | 0.81 |
| 3 | C1-C2-O4-C5 -176°; C2-O4-C5-C6 102°; O4-C5-C6-C7 -61°; C5-C6-C7-C8 -81°; C9-C10-N11-O12 0° | 1.40 |
| 4 | C1-C2-O4-C5 179°; C2-O4-C5-C6 -176°; O4-C5-C6-C7 65°; C5-C6-C7-C8 89°; C9-C10-N11-O12 -180° | 1.46 |
| 5 | C1-C2-O4-C5 180°; C2-O4-C5-C6 -180°; O4-C5-C6-C7 -180°; C5-C6-C7-C8 -88°; C9-C10-N11-O12 -180° | 3.09 |

**N[C@@](O)(CC(F)(F)F)c1ccc([N+](=O)[O-])cc1**

| conformer | shape | ΔE (kJ/mol) |
| --- | --- | --- |
| 1 | H18-N1-C2-O3 -67°; N1-C2-O3-H20 69°; N1-C2-C4-C5 -61°; C2-C4-C5-F6 66°; N1-C2-C9-C10 142° | 0.00 |
| 2 | H18-N1-C2-O3 -51°; N1-C2-O3-H20 163°; N1-C2-C4-C5 176°; C2-C4-C5-F6 -69°; N1-C2-C9-C10 129° | 3.37 |
| 3 | H18-N1-C2-O3 67°; N1-C2-O3-H20 -57°; N1-C2-C4-C5 -69°; C2-C4-C5-F6 -72°; N1-C2-C9-C10 153° | 5.17 |
| 4 | H18-N1-C2-O3 75°; N1-C2-O3-H20 36°; N1-C2-C4-C5 73°; C2-C4-C5-F6 -51°; N1-C2-C9-C10 152° | 6.84 |